Tautomeric equilibria (computed, gas phase, 298.15 K, ±2 kJ/mol):

tautomer A	tautomer B	ΔH (A to B) (kJ/mol)	ΔG (A to B) (kJ/mol)	B at equilibrium (%)
COc1ccnc(C(C)=O)n1	C=C(O)c1nccc(OC)n1	16.7	20.5	<1
CSC(N)C(=O)OCC(F)(F)F	CSC(N)=C(O)OCC(F)(F)F	91.1	89.9	<1
CSC(N)C(=O)OCC(F)(F)F	CSC(=N)C(O)OCC(F)(F)F	65.4	66.6	<1
NC(=O)c1cc(O)cc(Br)n1	N=C(O)C1=CC(=O)CC(Br)=N1	131.5	129.2	<1
NC(=O)c1cc(O)cc(Br)n1	N=C(O)c1cc(=O)cc(Br)[nH]1	90.6	90.8	<1
NC(=O)c1cc(O)cc(Br)n1	N=C(O)c1cc(O)cc(Br)n1	50.2	52.4	<1
NC(=O)c1cc(O)cc(Br)n1	NC(=O)C1=CC(=O)CC(Br)=N1	80.4	76.8	<1
CP(CS(=O)(=O)c1ccc2c[nH]nc2c1)C(C=NO)S(N)(=O)=O	CP(CS(=O)(=O)c1ccc2cn[nH]c2c1)C(C=NO)S(N)(=O)=O	-15.6	-17.4	>99
CP(CS(=O)(=O)c1ccc2c[nH]nc2c1)C(C=NO)S(N)(=O)=O	CP(CS(=O)(=O)c1ccc2cn[nH]c2c1)C(CN=O)S(N)(=O)=O	57.2	54.6	<1
CP(CS(=O)(=O)c1ccc2c[nH]nc2c1)C(C=NO)S(N)(=O)=O	CP(CS(=O)(=O)c1ccc2c[nH]nc2c1)C(CN=O)S(N)(=O)=O	77.9	75.2	<1
c1ccc(-c2cc[nH]n2)cc1	c1ccc(-c2ccn[nH]2)cc1	2.8	2.3	29
CC(C)(C)C=NOC(=O)CCN	CC(C)(C)C=NOC(O)=CCN	79.7	81.4	<1